Enthalpies of isomers, computed (isolated molecules, 298.15 K):

C9H20O4Si (±3 kJ/mol):

isomer,enthalpy above the lowest of these (kJ/mol)
COC(COC(C)=O)(OC)[Si](C)(C)C,8.7
COC(=O)C(C[Si](C)(C)C)(OC)OC,0.0

C8H10O2S2 (±0.9 kJ/mol):

isomer,enthalpy above the lowest of these (kJ/mol)
CS(=O)(=O)[C@@H]1C[C@@H]1c1cccs1,6.5
CS(=O)(=O)[C@@H]1C[C@H]1c1cccs1,0.0

C14H23NO (±1.1 kJ/mol):

isomer,enthalpy above the lowest of these (kJ/mol)
O[C@H]1CCC[C@@H](C#CN2CCCC2)CCC1,1.7
O[C@H]1CCC[C@H](C#CN2CCCC2)CCC1,0.0

C11H21N5O3 (±3 kJ/mol):

isomer,enthalpy above the lowest of these (kJ/mol)
CC(C)[C@@]1(CCc2ncon2)C[C@H](NCNN)OO1,415.5
CCOC[C@@H](Oc1nc(NN)nn1C=O)C(C)(C)C,110.0
NC(=O)[C@@H]1C[C@H](N)OC[C@@H]2CCCN[C@]2(/C=N/O)N1,103.7
COC(=O)N[C@@]1(CN)CC[C@H](N(C)C)[C@H](NC#N)O1,0.0

C14H15N5O4S (±1.4 kJ/mol):

isomer,enthalpy above the lowest of these (kJ/mol)
CC(=O)C[C@@H](c1nncc(O/C=N\c2ccccc2)n1)S(N)(=O)=O,7.8
CC(=O)C[C@@H](c1nncc(O/C=N/c2ccccc2)n1)S(N)(=O)=O,0.0

C8H13NO4 (±1 kJ/mol):

isomer,enthalpy above the lowest of these (kJ/mol)
CO/C(CC(C)=O)=N\COC(C)=O,17.8
CO/C(CC(C)=O)=N/COC(C)=O,0.0